Tautomers (computed, gas phase, 298.15 K, ±0.5 kcal/mol)

tautomer A: tautomer B | ΔH (A to B) (kcal/mol) | ΔG (A to B) (kcal/mol)
- C=C(O)c1ccc(-c2ccccc2)s1: CC(=O)c1ccc(-c2ccccc2)s1 | -13.3 | -13.7
- C=C(O)c1ccc(-c2cccs2)s1: CC(=O)c1ccc(-c2cccs2)s1 | -13.3 | -13.7
- C=C(O)c1ccc(C#N)s1: CC(=O)c1ccc(C#N)s1 | -12.0 | -12.5
- C=C(O)c1ccc(C2CO2)s1: CC(=O)c1ccc(C2CO2)s1 | -13.5 | -13.9
- CC(=O)C1=CCC(=O)S1: CC(=O)c1ccc(O)s1 | 1.5 | 1.5
- C=C(O)c1ccc(O)s1: CC(=O)c1ccc(O)s1 | -14.2 | -14.8
- CC(O)=C1C=CC(=O)S1: CC(=O)c1ccc(O)s1 | 0.5 | -0.1
- CC(=O)C1C=CC(=O)S1: CC(=O)c1ccc(O)s1 | 1.1 | 0.9
- C=C(O)c1ccc(S(C)(=O)=O)s1: CC(=O)c1ccc(S(C)(=O)=O)s1 | -12.0 | -12.4
- CC(=O)C1C=CC(=S)S1: CC(=O)c1ccc(S)s1 | -9.9 | -10.7
- C=C(O)C1C=CC(=S)S1: CC(=O)c1ccc(S)s1 | -20.9 | -22.1
- C=C(O)c1ccc(S)s1: CC(=O)c1ccc(S)s1 | -12.8 | -13.5
- CC(=O)C1=CCC(=S)S1: CC(=O)c1ccc(S)s1 | -11.0 | -11.5
- CC(C)(C)C1=CCC(=N)S1: CC(C)(C)c1ccc(N)s1 | -6.7 | -6.7
- CC(C)C1=CCC(=N)S1: CC(C)c1ccc(N)s1 | -6.6 | -6.6
- CC(C)C1=CCC(=O)S1: CC(C)c1ccc(O)s1 | 6.5 | 6.5
- CC=C1C=CC(C(C)=O)S1: CCc1ccc(C(C)=O)s1 | -17.5 | -17.2
- C=C(O)c1ccc(CC)s1: CCc1ccc(C(C)=O)s1 | -13.5 | -13.9
- C=C(O)C1C=CC(=CC)S1: CCc1ccc(C(C)=O)s1 | -28.0 | -28.3
- CC=c1ccc(=C(C)O)s1: CCc1ccc(C(C)=O)s1 | -20.0 | -19.5
- C=C(O)N=C1CC=C(CC)S1: CCc1ccc(NC(C)=O)s1 | -29.4 | -30.3
- CCc1ccc(N=C(C)O)s1: CCc1ccc(NC(C)=O)s1 | -9.5 | -10.2
- C=C(O)Nc1ccc(CC)s1: CCc1ccc(NC(C)=O)s1 | -24.1 | -24.5
- CCC1=CCC(=NC(C)=O)S1: CCc1ccc(NC(C)=O)s1 | -11.4 | -12.2